Electron affinities of radicals, calculated (isolated molecules, 298.15 K, ±0.5 kcal/mol)

radical           anion             electron affinity (kcal/mol)
CP(C)[N]c1ncco1   CP(C)[N-]c1ncco1  50.6
CP(C)C1=C[N]C=N1  CP(C)c1c[n-]cn1   68.3
CP(C)C1=C[N]C=C1  CP(C)c1cc[n-]c1   56.8